Calculated positions (Å), relaxed molecules. Atoms in no particular order

Positions:
H1 -0.517 1.782 0.343
H2 0.861 1.349 1.368
C3 0.356 -0.140 -0.102
H4 1.108 1.864 -0.308
O5 -0.473 0.697 -2.193
F6 -0.044 -0.992 2.054
H7 1.326 -0.646 -0.058
H8 -0.163 -1.272 -1.951
H9 -1.567 -0.531 0.868
C10 0.461 1.302 0.359
F11 -0.654 -2.223 0.356
C12 -0.559 -0.939 0.800
C13 -0.134 -0.253 -1.533

Bonds of each atom but hydrogen, with their lengths:
C3: H7 1.095, C10 1.518, C12 1.513, C13 1.517
O5: C13 1.205
F6: C12 1.357
C10: H1 1.090, H2 1.086, C3 1.518, H4 1.086
F11: C12 1.362
C12: C3 1.513, F6 1.357, H9 1.090, F11 1.362
C13: C3 1.517, O5 1.205, H8 1.102

Double bond: O5=C13

C3 [C@H]: H7, C13, C12 anticlockwise seen from C10

SMILES: C[C@H](C=O)C(F)F

Atoms in the order of the SMILES: C10, C3, C13, O5, C12, F11, F6

---

Positions:
H1 2.430 1.586 -0.177
H2 0.050 1.704 -0.920
C3 0.339 0.844 -0.331
H4 -0.243 -0.698 -1.773
H5 0.434 0.305 1.812
C6 0.679 1.087 1.110
H7 2.221 -0.193 0.182
H8 0.590 2.097 1.482
C9 -0.339 -0.418 -0.727
C10 -1.462 -0.991 0.007
C11 1.772 0.786 0.122
O12 -0.171 -1.543 0.176
O13 -2.421 -1.793 -0.561
H14 -2.011 -2.292 -1.272
H15 -1.867 -0.481 0.870

Bonds of each atom but hydrogen, with their lengths:
C3: H2 1.082, C6 1.500, C9 1.486, C11 1.504
C6: C3 1.500, H5 1.079, H8 1.080, C11 1.504
C9: C3 1.486, H4 1.087, C10 1.459, O12 1.452
C10: C9 1.459, O12 1.414, O13 1.373, H15 1.081
C11: H1 1.078, C3 1.504, C6 1.504, H7 1.079
O12: C9 1.452, C10 1.414
O13: C10 1.373, H14 0.961

SMILES: O[C@H]1O[C@@H]1C1CC1

Atoms in the order of the SMILES: O13, C10, O12, C9, C3, C11, C6